# Geometry, calculated (isolated molecules, Å, at the energy minimum)

36
C14H14N6OS
C -2.54 2.28 0.56
C -1.54 2.90 2.75
H -2.11 0.89 -1.60
H 2.53 -4.56 0.64
N 0.72 -0.37 0.20
H 4.08 -4.12 -1.35
H -1.56 3.48 3.66
C -0.57 2.00 2.47
C -2.57 3.05 1.77
C 2.65 -1.08 -1.07
C -4.29 2.33 -1.41
H 3.62 -3.21 0.88
H 2.58 -0.78 1.04
C 3.23 -2.21 -1.73
N -3.61 3.85 1.82
C 3.14 -3.60 -1.18
C -0.52 1.21 1.27
S 3.67 -0.29 -3.06
N 3.83 -1.90 -2.86
C 1.57 -2.63 0.54
H -5.25 2.82 -1.50
H 0.25 1.84 3.17
H -0.70 0.03 -1.02
H 0.74 -2.92 -0.11
H 1.23 -2.70 1.57
H 2.37 -4.14 -1.74
O -4.30 3.61 0.62
C -3.67 2.68 -0.11
C -1.50 1.33 0.29
H -4.44 1.25 -1.48
C 2.76 -3.56 0.30
N -1.52 0.61 -0.85
N 2.83 0.06 -1.71
N 0.61 0.39 1.20
H -3.66 2.64 -2.24
C 1.94 -1.17 0.25
SMILES: Cc1onc2ccc(/N=N/[C@H]3CCCc4nsnc43)c(N)c12

13
C4H6F2O
H 1.96 -0.39 0.87
H -1.77 -0.58 0.86
H 0.97 -1.61 0.06
O 1.65 0.51 -1.60
H -1.38 -0.91 -0.84
H -0.01 1.16 0.91
C -1.36 -0.16 -0.05
H 0.04 1.73 -1.56
F -2.17 0.89 -0.45
C 0.94 -0.75 0.73
F 0.45 -1.16 1.96
C 0.62 0.92 -1.09
C 0.05 0.35 0.18
SMILES: O=CC(CF)CF

13
C5H4BrNO2
O 0.35 0.85 1.44
H -0.67 -2.12 -1.12
Br -1.91 3.20 -0.89
H 0.88 -3.00 -0.93
O 1.36 -1.69 1.18
C -0.30 2.02 1.20
H -0.26 2.78 1.96
C -0.88 1.92 -0.02
C 0.13 0.11 0.33
H 0.78 -1.47 -1.86
C 0.41 -2.02 -0.99
N -0.60 0.69 -0.57
C 0.71 -1.26 0.26
SMILES: CC(=O)c1nc(Br)co1